Computed vibrations (isolated molecules, harmonic)

NN[C@H]1CCSC[C@@H](C[C@H]2CC[C@H]2C(F)F)C1, C12H22F2N2S:

Frequencies (harmonic, cm-1): 26, 46, 54, 74, 86, 116, 132, 154, 184, 184, 211, 233, 252, 274, 289, 312, 317, 335, 397, 408, 435, 461, 482, 505, 534, 560, 581, 663, 700, 760, 767, 801, 815, 841, 873, 896, 902, 923, 928, 948, 954, 973, 986, 1016, 1029, 1051, 1070, 1081, 1095, 1109, 1125, 1139, 1152, 1162, 1168, 1173, 1191, 1206, 1222, 1234, 1253, 1255, 1264, 1271, 1278, 1284, 1295, 1302, 1316, 1327, 1329, 1340, 1352, 1372, 1388, 1395, 1402, 1409, 1420, 1457, 1458, 1467, 1485, 1489, 1493, 1496, 1512, 1517, 1678, 2940, 2999, 3014, 3021, 3024, 3033, 3044, 3052, 3057, 3064, 3069, 3075, 3081, 3086, 3092, 3097, 3110, 3118, 3139, 3420, 3518, 3565
Zero-point energy: 894 kJ/mol
Entropy at 298.15 K (vibrations below 60 cm^-1 counted as 60): 561.0 J/(mol K)
Rotational constants (GHz): 0.603, 0.235, 0.212

NN[C@H]1CCc2ccccc21, C9H12N2:

Frequencies (harmonic, cm-1): 85, 110, 178, 201, 251, 302, 351, 420, 462, 496, 516, 552, 612, 664, 727, 750, 775, 814, 838, 867, 891, 924, 956, 974, 1000, 1009, 1038, 1043, 1096, 1116, 1169, 1171, 1185, 1191, 1218, 1244, 1294, 1298, 1317, 1321, 1329, 1352, 1386, 1486, 1492, 1501, 1510, 1517, 1633, 1654, 1682, 3021, 3033, 3054, 3095, 3122, 3167, 3177, 3190, 3204, 3440, 3536, 3574
Zero-point energy: 524 kJ/mol
Entropy at 298.15 K (vibrations below 60 cm^-1 counted as 60): 391.5 J/(mol K)
Rotational constants (GHz): 1.851, 0.994, 0.722

NN[C@H]1CCc2ccccc2[C@H]1F, C10H13FN2:

Frequencies (harmonic, cm-1): 58, 104, 132, 166, 194, 231, 264, 290, 328, 351, 367, 425, 466, 513, 554, 601, 640, 677, 735, 752, 786, 802, 843, 887, 896, 927, 957, 970, 979, 1002, 1032, 1058, 1066, 1115, 1132, 1141, 1173, 1183, 1202, 1218, 1231, 1255, 1286, 1310, 1320, 1334, 1344, 1360, 1380, 1395, 1409, 1482, 1494, 1501, 1513, 1532, 1630, 1657, 1675, 3020, 3035, 3046, 3078, 3087, 3101, 3170, 3177, 3191, 3206, 3469, 3496, 3581
Zero-point energy: 580 kJ/mol
Entropy at 298.15 K (vibrations below 60 cm^-1 counted as 60): 432.1 J/(mol K)
Rotational constants (GHz): 1.810, 0.524, 0.439

NN[C@H]1CCc2ccccc2[C@@H]1F, C10H13FN2:

Frequencies (harmonic, cm-1): 53, 109, 123, 165, 211, 238, 266, 278, 321, 366, 402, 448, 464, 487, 530, 570, 611, 644, 720, 758, 790, 830, 865, 874, 892, 916, 971, 982, 1002, 1024, 1046, 1056, 1067, 1118, 1138, 1161, 1173, 1177, 1208, 1224, 1236, 1243, 1287, 1304, 1318, 1329, 1349, 1364, 1378, 1395, 1428, 1484, 1490, 1506, 1517, 1531, 1628, 1656, 1672, 2955, 3023, 3038, 3047, 3078, 3117, 3170, 3186, 3197, 3208, 3458, 3490, 3584
Zero-point energy: 580 kJ/mol
Entropy at 298.15 K (vibrations below 60 cm^-1 counted as 60): 431.8 J/(mol K)
Rotational constants (GHz): 1.696, 0.542, 0.425